Geometry (computed, gas phase, Å, at the energy minimum):

31
C8H17BN2O2S
H 1.755 0.380 -4.077
C -0.178 0.629 2.855
S 1.658 0.808 0.703
H 1.706 -1.452 -0.971
H 0.484 -1.657 1.228
C 1.847 0.094 -3.032
C 0.791 1.550 2.114
H 0.323 -0.303 3.133
H -2.211 0.606 2.627
C -0.315 -1.221 0.625
H -0.449 1.135 3.784
H 0.478 -1.407 -3.205
B -0.761 1.017 -0.750
H -1.326 -1.779 -1.232
O -0.409 2.309 -1.004
H -2.508 1.323 -1.493
H -0.178 -3.049 -0.710
C -0.390 -1.982 -0.716
H -2.430 -0.931 0.876
C 0.285 -0.018 -0.141
H 2.763 -0.496 -2.903
H 0.498 2.467 -0.722
C -1.530 -0.941 1.488
C 0.717 -1.046 -1.233
H 0.240 2.430 1.783
N 0.644 -0.608 -2.607
H 1.954 1.005 -2.444
O -2.020 0.608 -1.081
H 1.590 1.873 2.783
H -1.633 -1.732 2.243
N -1.394 0.388 2.079
SMILES: CN[C@@H]1C[C@@H]2CNCCS[C@]21B(O)O

31
C8H17BN2O2S
H 2.257 0.605 -1.320
H 1.156 2.213 0.249
C -0.048 -0.189 0.485
C 0.308 -2.089 -1.919
H 3.087 -0.224 1.720
N 1.486 -1.298 -1.562
H -2.148 2.690 2.652
S -1.270 -1.528 0.389
H -3.557 2.565 1.603
B 1.275 -0.659 1.224
H -0.411 -1.508 -2.506
C 1.338 0.151 -1.688
C -2.470 2.540 1.622
O 2.384 0.139 1.176
H 0.388 -3.213 -0.108
H 0.624 -2.927 -2.543
H -1.130 -3.406 -0.993
N -2.010 1.237 1.171
H -2.409 1.014 0.267
H -2.092 3.378 1.025
C 0.160 0.587 -0.837
C -0.569 1.147 1.119
C -0.370 -2.685 -0.687
H -0.388 2.747 -0.467
H -0.194 1.361 2.122
H 2.290 -1.608 -2.086
H 0.437 -2.181 2.038
C 0.151 1.905 -0.035
O 1.301 -1.753 2.035
H 1.185 0.473 -2.727
H -0.761 0.514 -1.418
SMILES: CN[C@@H]1C[C@H]2CNCCS[C@@]21B(O)O